Reaction enthalpies from bond strengths, calculated (gas phase, 298.15 K, bond dissociation enthalpies in kcal/mol, machine-learned potential, ±0.5 kcal/mol)

C#CCNOC(C)=O + hydrogen peroxide, OO → CC(=O)ONCO + hydroxyacetylene, C#CO: ΔH -47.7 kcal/mol
  broken: C-C in C#CCNOC(C)=O 119.5, O-O in hydrogen peroxide, OO 50.1
  formed: C-O in CC(=O)ONCO 94.9, C-O in hydroxyacetylene, C#CO 122.4